## Calculated molecules in contact (gas phase, best geometry found, against the relaxed molecules far apart, ±0.1 kcal/mol)

pair                                  binding energy (kcal/mol)  closest contact
CC=C=CCC with hydrogen chloride, Cl   4.6                        C···H 2.30 Å
C[C@@H]1CCN1 with acetaldehyde, CC=O  4.6                        H···O 2.29 Å
CBCP(C)C with acetylene, C#C          3.0                        P···H 2.86 Å